Calculated geometry (isolated molecules, Å, at the energy minimum)

CC(C)C(F)(F)c1nncs1, C6H8F2N2S

Rotational constants (GHz): 1.859, 0.695, 0.631

19
CC(C)C(F)(F)c1nncs1
F -0.799 1.706 0.173
H 0.144 -1.314 0.971
N 2.864 -0.153 -1.674
F 0.655 1.143 1.688
C 1.164 0.681 -0.524
C -0.639 -0.591 0.739
H -2.374 0.266 1.707
N 1.913 -0.361 -0.713
C 2.788 1.046 -2.173
C -1.360 -1.026 -0.532
C 0.083 0.723 0.524
C -1.605 -0.477 1.913
H 3.451 1.394 -2.948
H -1.835 -1.990 -0.365
H -1.092 -0.200 2.830
H -0.675 -1.131 -1.372
H -2.136 -0.309 -0.798
H -2.095 -1.436 2.069
S 1.548 2.030 -1.516

CC(C)C(F)(F)n1cnnc1/N=C\c1nccs1, C10H11F2N5S

Rotational constants (GHz): 0.903, 0.212, 0.191

29
CC(C)C(F)(F)n1cnnc1/N=C\c1nccs1
H 1.799 0.884 0.894
C 2.068 2.850 1.729
N 0.520 -0.541 -0.701
H 3.071 2.650 2.100
H 2.194 0.651 3.354
C -0.324 -2.030 -2.569
N -1.552 -1.394 0.228
N -0.872 0.594 0.869
H 1.581 -1.209 -2.266
C -0.848 -3.030 -4.467
H -0.643 -3.358 -5.473
N 0.103 -2.352 -3.778
H -2.895 -3.765 -4.118
C -2.015 -3.243 -3.783
C -0.073 1.785 1.031
H 1.577 3.524 2.430
N -2.448 -0.911 1.158
S -1.924 -2.584 -2.217
C 1.304 1.536 1.613
C 1.196 0.826 2.957
F 0.016 2.395 -0.169
H 0.696 -0.137 2.871
H -2.509 0.920 2.226
H 2.152 3.351 0.768
C 0.614 -1.238 -1.774
C -2.028 0.269 1.519
H 0.652 1.438 3.676
F -0.793 2.608 1.831
C -0.622 -0.488 0.060

CC(C)[C@@H](F)C(C)(C)n1c(F)cc(Oc2nnon2)c1C(N)=O, C13H17F2N5O3

Rotational constants (GHz): 0.566, 0.138, 0.123

40
CC(C)[C@@H](F)C(C)(C)n1c(F)cc(Oc2nnon2)c1C(N)=O
C -1.450 1.516 -0.548
C 0.041 -1.716 -1.272
H 0.967 -2.181 3.162
H -0.670 -2.167 -3.157
C -3.573 -0.818 -3.380
H 2.002 2.522 1.119
N -4.018 -1.757 -4.286
H 2.952 0.781 0.109
H 0.159 -0.879 1.414
H 2.027 1.029 -1.368
O 0.651 -2.152 -0.305
H 0.262 -3.383 -2.367
N -4.437 0.128 -3.169
C 0.667 0.038 1.692
H 2.111 -0.579 -0.621
F -0.209 0.733 2.538
C 2.052 0.484 -0.425
C -2.366 1.101 -1.478
H 0.907 2.961 -0.181
N -0.031 -2.424 -2.429
C 1.000 2.372 0.730
H 0.845 -0.834 4.298
C 2.693 0.814 3.078
O -2.368 -0.992 -2.866
C -0.657 -0.413 -1.280
H 2.552 -0.895 1.776
N -0.409 0.659 -0.404
H 3.222 1.400 2.329
O -5.483 -0.226 -3.977
N -5.165 -1.395 -4.640
C 1.498 -1.326 3.578
H 2.029 1.479 3.629
H 2.375 -1.694 4.109
H 3.438 0.432 3.775
H 0.292 2.731 1.464
C -1.842 -0.117 -1.933
C 1.914 -0.352 2.477
H -3.273 1.603 -1.749
F -1.543 2.632 0.147
C 0.836 0.883 0.412

CC(C)[C@@H](F)Nc1cn[nH]c1, C7H12FN3

Rotational constants (GHz): 3.049, 0.543, 0.499

23
CC(C)[C@@H](F)Nc1cn[nH]c1
H 3.210 -1.065 1.325
C 0.823 -2.218 1.837
H -2.493 1.187 0.314
N -2.875 2.053 -1.601
F -0.432 0.289 1.467
H -3.811 2.394 -1.502
H 2.724 0.167 0.178
H 1.003 0.970 -0.686
C -0.046 -0.449 0.313
C 2.380 -0.426 1.025
H 1.392 -1.883 -0.203
H 1.660 -2.882 2.048
N 0.176 0.401 -0.786
C -0.931 1.114 -1.290
H -0.046 -2.833 1.604
H 0.603 -1.647 2.737
N -2.235 2.239 -2.764
H -0.328 1.653 -3.381
C 1.167 -1.284 0.683
H 2.153 0.245 1.852
C -2.135 1.394 -0.677
H -0.907 -1.081 0.092
C -1.052 1.662 -2.585

CC(C)[C@@H](N(C)C(N)=O)S(=O)(=O)c1ncn[nH]1, C8H15N5O3S

Rotational constants (GHz): 0.630, 0.430, 0.322

32
CC(C)[C@@H](N(C)C(N)=O)S(=O)(=O)c1ncn[nH]1
H -0.625 -3.578 1.621
H -2.222 0.580 -1.290
C -0.260 -2.841 0.908
H 1.673 -1.679 2.560
H 0.030 -0.412 -3.844
H -0.901 -2.869 0.029
H 0.589 -0.550 3.368
O 1.546 1.400 1.996
C -0.236 -1.461 1.558
N -0.483 -0.416 -0.689
H -2.252 -0.046 0.343
H 2.582 2.694 0.066
C -1.931 -0.265 -0.670
C 0.631 -1.485 2.815
H -2.434 -1.175 -1.005
N 1.720 2.805 -0.442
N -0.512 -0.301 -3.007
N 1.634 3.555 -1.548
S 0.329 1.227 1.254
H 0.745 -3.135 0.602
C 0.526 2.268 -0.157
C 0.357 3.420 -1.879
O 1.454 -0.223 -1.880
H -1.441 -0.678 -3.015
H -1.251 -1.181 1.847
H 0.288 -2.283 3.471
H 1.310 -0.653 0.262
C 0.274 -0.446 0.531
C 0.237 -0.317 -1.861
O -0.944 1.504 1.848
N -0.374 2.634 -1.048
H -0.056 3.909 -2.743

CC(C)[C@@](N)(O)C1CC1, C7H15NO

Rotational constants (GHz): 2.487, 1.246, 1.102

24
CC(C)[C@@](N)(O)C1CC1
C -0.565 1.094 -1.734
H 0.353 1.241 2.056
C 1.360 -0.043 0.164
N -0.334 1.176 1.316
H -2.787 -0.541 0.352
H -1.262 1.123 -2.572
H 3.322 -0.341 1.158
H 2.718 -1.224 -1.134
H -0.122 -1.181 2.070
C 1.985 -1.302 -0.347
C -2.470 0.191 -0.388
H -2.662 1.194 -0.003
H 0.428 0.904 -2.137
H -3.084 0.065 -1.278
H 1.989 -1.355 1.865
H 1.722 0.882 -0.260
C 2.349 -0.786 1.021
H -0.564 2.074 -1.257
C -0.114 -0.006 0.515
O -0.499 -1.212 1.188
C -0.996 0.021 -0.743
H -0.865 -0.961 -1.203
H 1.355 -2.178 -0.375
H -1.257 1.167 1.728